Calculated positions (Å) and forces (eV/Å, ±0.009), distorted molecules. Atoms in the order of the SMILES, hydrogens last

C[C@H](N=O)c1ccccc1:

Energy above the relaxed shape: 3.816 eV

atom,x (Å),y (Å),z (Å),Fx (eV/Å),Fy (eV/Å),Fz (eV/Å)
C1,-0.860,2.322,-0.197,-0.654,1.027,-0.296
C2,-1.193,0.872,-0.519,-4.018,4.160,0.308
N3,-2.401,0.527,0.305,-1.219,0.554,-0.190
O4,-3.377,0.281,-0.358,-0.003,-0.110,0.067
C5,-0.265,0.159,0.143,5.185,-8.325,-10.619
C6,0.426,-0.949,-1.112,-0.264,1.012,2.390
C7,1.428,-1.855,-0.782,-1.575,1.282,-1.155
C8,1.901,-1.925,0.523,-0.065,0.641,1.864
C9,1.366,-1.085,1.496,1.365,-1.664,-0.973
C10,0.370,-0.175,1.164,0.388,1.744,7.083
H11,-0.695,2.450,0.870,-0.029,-0.030,-0.014
H12,-1.675,2.977,-0.503,0.019,0.158,-0.020
H13,0.045,2.616,-0.725,0.001,-0.083,-0.003
H14,-1.467,0.753,-1.568,0.585,-0.500,0.096
H15,0.053,-0.902,-2.127,-0.161,0.180,-0.013
H16,1.836,-2.506,-1.542,-0.018,-0.023,-0.082
H17,2.676,-2.630,0.783,0.014,-0.001,0.052
H18,1.723,-1.142,2.514,-0.104,0.089,-0.082
H19,-0.047,0.468,1.927,0.552,-0.111,1.588

[SiH3][C@H](Br)CCl:

Energy above the relaxed shape: 1.541 eV

atom,x (Å),y (Å),z (Å),Fx (eV/Å),Fy (eV/Å),Fz (eV/Å)
Si1,0.949,0.165,1.197,0.677,-0.940,2.686
C2,0.436,-0.303,-0.470,-4.753,2.784,-0.734
Br3,1.335,0.830,-1.648,1.259,0.821,-1.315
C4,-1.218,0.156,-0.837,3.563,-8.115,0.702
Cl5,-2.223,-1.006,0.288,0.582,1.239,-1.264
H6,0.607,1.595,1.514,0.180,-0.511,-0.298
H7,2.499,-0.090,1.196,-1.427,0.304,0.245
H8,0.165,-0.770,2.240,1.074,1.045,-1.056
H9,0.465,-1.288,-0.780,0.353,-1.921,-0.515
H10,-1.489,1.067,-0.682,-1.291,5.606,1.516
H11,-1.363,-0.120,-1.872,-0.218,-0.311,0.033

COc1ccc([C@H]2COC(=O)[C@H]2C(C)=O)cc1:

Energy above the relaxed shape: 3.705 eV

atom,x (Å),y (Å),z (Å),Fx (eV/Å),Fy (eV/Å),Fz (eV/Å)
C1,2.286,4.060,-0.192,0.028,0.048,-0.037
O2,1.742,3.271,0.850,0.022,-0.057,-0.143
C3,1.390,1.999,0.538,-0.601,-0.117,2.067
C4,0.857,1.241,1.582,0.841,1.632,-1.073
C5,0.466,-0.069,1.365,-1.718,-0.100,6.480
C6,0.437,-0.889,0.411,5.455,7.243,-10.700
C7,0.121,-2.061,-0.191,-2.312,-5.034,0.723
C8,0.134,-2.986,1.024,-0.439,-1.849,-0.029
O9,-1.130,-2.794,1.682,0.064,0.060,-0.011
C10,-2.038,-2.286,0.814,-0.071,-0.011,0.069
O11,-3.169,-2.058,1.132,0.073,-0.011,-0.055
C12,-1.382,-2.119,-0.544,-0.169,-0.257,-0.164
C13,-1.850,-0.974,-1.434,0.035,0.113,-0.008
C14,-2.525,0.211,-0.814,-0.026,-0.011,0.005
O15,-1.623,-1.053,-2.621,0.011,-0.038,-0.005
C16,1.133,0.108,-0.927,-0.939,-0.415,2.375
C17,1.530,1.428,-0.724,-0.410,-2.043,-0.987
H18,1.574,4.176,-1.011,0.011,0.021,-0.003
H19,3.212,3.625,-0.573,-0.006,0.030,-0.001
H20,2.494,5.030,0.246,0.002,-0.015,-0.008
H21,0.756,1.699,2.556,-0.024,-0.130,-0.057
H22,0.044,-0.629,2.189,-0.156,0.692,1.461
H23,0.714,-2.478,-1.003,0.307,0.613,0.123
H24,0.213,-4.033,0.729,-0.017,-0.155,0.146
H25,0.916,-2.749,1.740,-0.005,-0.014,-0.057
H26,-1.576,-3.041,-1.099,0.010,0.005,-0.039
H27,-1.893,0.623,-0.026,0.016,0.010,0.005
H28,-3.455,-0.105,-0.344,0.000,-0.004,0.000
H29,-2.711,0.958,-1.578,0.009,-0.006,-0.002
H30,1.232,-0.323,-1.915,-0.033,-0.208,0.010
H31,1.941,1.988,-1.549,0.039,0.006,-0.085

CS(=O)(=O)C1C=C1:

Energy above the relaxed shape: 2.235 eV

atom,x (Å),y (Å),z (Å),Fx (eV/Å),Fy (eV/Å),Fz (eV/Å)
C1,-0.081,-1.670,0.602,-6.605,-5.370,-2.030
S2,0.926,-0.423,0.461,-9.615,5.644,-2.106
O3,2.068,-0.907,0.014,9.714,-3.190,-3.594
O4,0.764,0.298,1.621,0.564,2.743,4.094
C5,-0.047,0.569,-0.846,3.342,-0.453,0.382
C6,-1.071,1.542,-0.468,0.044,0.265,0.397
C7,0.144,2.073,-0.671,-4.192,-3.108,0.177
H8,-1.217,-1.542,0.907,2.660,0.485,0.044
H9,-0.311,-2.303,-0.391,1.315,1.462,1.851
H10,0.448,-2.291,1.265,0.160,-1.342,1.085
H11,0.099,0.068,-1.818,-0.446,0.374,0.270
H12,-2.164,1.452,-0.174,1.778,0.781,-0.436
H13,0.771,2.872,-0.778,1.281,1.706,-0.134

CC(=O)CCC#N:

Energy above the relaxed shape: 5.159 eV

atom,x (Å),y (Å),z (Å),Fx (eV/Å),Fy (eV/Å),Fz (eV/Å)
C1,0.582,1.959,0.876,2.702,0.423,-3.051
C2,0.638,0.387,0.456,7.260,4.354,6.549
O3,1.738,-0.125,1.019,-5.796,0.556,-3.631
C4,-0.502,0.048,-0.293,-0.354,-10.130,7.995
C5,-0.051,-1.773,-0.573,-3.943,3.054,5.838
C6,-1.288,-2.208,-1.162,5.578,0.840,2.992
N7,-2.000,-2.554,-1.941,-4.900,-1.921,-4.064
H8,0.373,2.712,-0.044,1.286,-1.808,1.541
H9,-0.201,2.291,1.411,-3.427,0.051,2.200
H10,1.442,2.274,1.553,-0.602,-0.600,-1.590
H11,-1.439,0.081,0.486,2.106,-0.140,-2.471
H12,-0.481,0.572,-1.051,-0.818,4.894,-7.763
H13,0.892,-2.126,-0.793,1.759,-0.043,-2.007
H14,0.035,-2.035,0.610,-0.851,0.469,-2.541

O=C=CCc1ccco1:

Energy above the relaxed shape: 2.207 eV

atom,x (Å),y (Å),z (Å),Fx (eV/Å),Fy (eV/Å),Fz (eV/Å)
O1,-2.016,2.574,-2.408,-0.006,0.037,-0.035
C2,-1.926,1.736,-1.606,0.012,-0.073,0.059
C3,-1.825,0.802,-0.688,0.012,0.014,0.094
C4,-0.871,0.930,0.478,-1.567,-0.098,1.652
C5,0.238,-0.059,0.430,-3.206,2.199,0.841
C6,0.583,-1.105,1.224,-0.166,0.381,-0.245
C7,1.760,-1.683,0.643,-0.513,1.658,-1.287
C8,2.033,-0.943,-0.456,-0.247,1.121,-0.966
O9,0.842,0.352,-0.648,6.083,-5.797,0.190
H10,-2.412,-0.090,-0.832,-0.032,-0.009,0.001
H11,-0.460,1.939,0.503,0.070,-0.103,0.021
H12,-1.409,0.782,1.413,-0.323,0.208,0.064
H13,0.065,-1.422,2.111,-0.057,0.092,-0.046
H14,2.320,-2.529,0.997,0.127,-0.004,-0.134
H15,2.802,-0.987,-1.204,-0.188,0.374,-0.211

C[S@](=O)[C@](N)(O)CC(F)(F)F:

Energy above the relaxed shape: 4.272 eV

atom,x (Å),y (Å),z (Å),Fx (eV/Å),Fy (eV/Å),Fz (eV/Å)
C1,1.520,1.556,-0.760,0.794,-2.813,-6.619
S2,-0.188,0.995,-1.235,0.651,3.554,0.153
O3,-0.984,2.325,-1.035,0.719,-2.010,-0.590
C4,-0.705,0.133,0.271,-0.748,1.076,0.633
N5,-2.050,-0.295,-0.158,-1.217,0.315,3.886
O6,-0.767,1.166,1.269,0.147,0.462,0.633
C7,0.194,-1.137,0.897,1.005,12.559,-4.708
C8,0.323,-2.144,0.015,1.013,-1.593,-5.503
F9,1.412,-2.625,0.464,3.009,-4.830,0.161
F10,0.796,-1.733,-1.394,-1.994,-0.728,3.108
F11,-0.719,-2.942,-0.085,0.936,-0.326,-0.514
H12,2.164,0.606,-0.969,-0.849,1.575,0.189
H13,1.663,1.777,0.197,0.035,1.538,3.869
H14,1.825,2.343,-1.585,-0.757,-1.434,2.042
H15,-2.639,0.609,-0.246,1.346,-1.699,-0.047
H16,-2.369,-0.651,0.849,0.035,0.576,-2.823
H17,-1.038,2.131,0.988,0.706,-3.079,-0.605
H18,-0.253,-1.200,1.715,-3.741,-1.839,7.028
H19,1.156,-0.556,1.087,-1.090,-1.303,-0.294

FCCc1cccc(-c2ccc(Cl)cc2)c1:

Energy above the relaxed shape: 9.134 eV

atom,x (Å),y (Å),z (Å),Fx (eV/Å),Fy (eV/Å),Fz (eV/Å)
F1,-2.624,2.323,-3.725,-22.433,1.463,-21.360
C2,-1.874,2.312,-2.986,23.403,-6.389,20.652
C3,-2.319,1.812,-1.555,-1.185,2.921,-0.886
C4,-1.245,1.619,-0.609,1.214,-5.009,1.089
C5,-0.699,2.612,0.105,-1.808,7.496,-1.104
C6,0.308,2.591,0.948,2.585,-5.705,3.963
C7,0.741,1.193,1.364,2.951,6.609,0.810
C8,0.374,0.183,0.631,-2.291,-2.077,-2.295
C9,0.919,-1.109,0.772,-4.007,-5.959,2.407
C10,-0.054,-2.234,0.886,7.455,-1.366,0.235
C11,0.527,-3.600,1.150,-3.948,0.732,0.489
C12,1.865,-3.662,1.430,0.466,-2.005,-1.793
Cl13,2.602,-5.342,1.670,-0.626,1.905,-0.132
C14,2.726,-2.540,1.152,4.807,-12.325,3.250
C15,2.219,-1.436,1.178,-4.410,11.183,-2.821
C16,-0.693,0.292,-0.269,-1.368,3.778,-1.374
H17,-1.135,3.045,-2.946,0.745,2.601,0.533
H18,-0.978,1.418,-3.262,-1.525,1.155,0.576
H19,-3.038,2.611,-1.225,0.618,-0.489,0.221
H20,-2.924,0.958,-1.619,-0.664,-1.441,-0.562
H21,-1.075,3.760,-0.027,0.400,-2.784,-0.239
H22,0.716,3.309,1.608,-0.065,1.291,-0.114
H23,1.657,1.117,2.000,-1.138,0.042,-0.213
H24,-1.047,-2.247,0.805,-3.707,0.699,-0.567
H25,-0.333,-4.512,1.250,2.996,2.493,-0.206
H26,3.769,-2.844,1.381,-0.481,0.952,-0.587
H27,2.703,-0.522,1.010,2.073,0.942,0.464
H28,-1.100,-0.548,-0.770,-0.057,-0.713,-0.436